Calculated geometry and vibrations (isolated molecules, Å, at the energy minimum)

**CS(=O)(=O)[C@H](CO)CC(=O)O, C5H10O5S**

Harmonic vibrations (cm^-1): 45, 52, 56, 121, 146, 196, 215, 226, 248, 269, 296, 315, 365, 432, 491, 521, 524, 618, 628, 667, 708, 809, 876, 924, 960, 978, 989, 1037, 1113, 1147, 1158, 1175, 1197, 1236, 1276, 1295, 1337, 1355, 1364, 1369, 1429, 1451, 1456, 1469, 1473, 1530, 1815, 3048, 3066, 3068, 3070, 3100, 3122, 3170, 3195, 3773, 3862
Zero-point energy: 102.7 kcal/mol
Entropy at 298.15 K (vibrations below 60 cm^-1 counted as 60): 461.9 J/(mol K)
Rotational constants (GHz): 1.544, 0.626, 0.558

21
CS(=O)(=O)[C@H](CO)CC(=O)O C5H10O5S
H -1.451 0.288 1.248
C 1.574 -0.218 -0.396
C 0.045 -0.753 2.304
H -0.343 -1.838 3.771
H 2.195 -0.581 0.424
H 0.840 1.336 0.849
H -0.870 -1.167 0.444
H -1.837 1.089 -2.770
O 1.112 -0.419 2.746
C 0.418 0.560 0.205
H -0.630 -0.220 -2.527
H -2.062 -0.092 -1.454
H 1.776 -1.819 -1.490
C -0.557 -0.288 1.005
O 1.043 -1.305 -1.149
O -1.410 2.342 -0.275
O 0.551 2.223 -1.800
O -0.779 -1.603 2.942
H 2.161 0.449 -1.027
S -0.446 1.567 -1.004
C -1.332 0.452 -2.046

**CS(=O)(=O)[C@H](CO)CC=O, C5H10O4S**

Harmonic vibrations (cm^-1): 44, 79, 123, 146, 189, 209, 218, 242, 284, 312, 360, 376, 482, 498, 528, 567, 625, 711, 745, 781, 925, 952, 983, 986, 1043, 1086, 1104, 1117, 1158, 1214, 1222, 1265, 1333, 1350, 1355, 1393, 1408, 1418, 1444, 1448, 1458, 1472, 1506, 1781, 2964, 3027, 3030, 3062, 3085, 3092, 3100, 3168, 3187, 3777
Zero-point energy: 99.3 kcal/mol
Entropy at 298.15 K (vibrations below 60 cm^-1 counted as 60): 431.5 J/(mol K)
Rotational constants (GHz): 1.514, 1.047, 0.793

20
CS(=O)(=O)[C@H](CO)CC=O C5H10O4S
H 0.065 -2.410 0.733
C -2.305 -0.297 0.761
S 1.001 -0.256 0.803
H -2.060 1.353 -0.516
H 2.253 0.751 -1.498
C -1.449 0.810 0.214
H -0.282 1.825 -1.967
H 1.750 -2.362 1.353
C 0.479 1.433 -1.292
O -2.106 -1.470 0.553
H -1.237 1.509 1.024
O 0.457 0.029 2.101
H 1.447 -2.219 -0.402
O 1.528 0.960 -2.097
H -0.374 -0.526 -1.097
H 0.807 2.250 -0.643
C 1.062 -2.004 0.591
H -3.169 0.025 1.365
O 2.303 0.266 0.468
C -0.171 0.332 -0.454

**CS(=O)(=O)C(CO)CO, C4H10O4S**

Harmonic vibrations (cm^-1): 64, 136, 188, 207, 227, 252, 263, 290, 309, 351, 416, 478, 505, 529, 625, 699, 788, 804, 874, 936, 974, 980, 991, 1051, 1100, 1136, 1161, 1204, 1226, 1298, 1323, 1349, 1356, 1391, 1412, 1449, 1458, 1464, 1474, 1509, 1524, 3008, 3045, 3061, 3073, 3098, 3106, 3165, 3184, 3732, 3754
Zero-point energy: 97.2 kcal/mol
Entropy at 298.15 K (vibrations below 60 cm^-1 counted as 60): 401.9 J/(mol K)
Rotational constants (GHz): 1.945, 1.297, 1.061

19
CS(=O)(=O)C(CO)CO C4H10O4S
O -1.184 -1.036 -1.227
H -0.749 2.458 -0.833
C -1.506 -0.151 -0.181
H -0.783 -0.499 -1.922
H 0.950 2.316 -0.371
H -0.609 1.201 1.229
H 1.482 -2.359 1.548
S 1.144 -0.240 0.732
H -0.059 -1.691 2.142
H 1.123 0.688 -1.930
H -1.890 -0.760 0.636
O 1.911 -0.436 -0.474
C -0.330 0.699 0.300
C 0.579 -1.819 1.272
O 0.315 1.211 -2.011
H 0.065 -2.308 0.450
C 0.080 1.760 -0.727
O 1.763 0.425 1.841
H -2.303 0.541 -0.474

**CS(=O)(=O)[C@H](CO)COC(F)(F)F, C5H9F3O4S**

Harmonic vibrations (cm^-1): 29, 43, 55, 96, 141, 154, 202, 217, 228, 245, 266, 293, 341, 432, 436, 444, 488, 509, 544, 592, 627, 645, 689, 722, 792, 887, 928, 960, 973, 982, 1043, 1087, 1117, 1141, 1163, 1199, 1212, 1254, 1268, 1280, 1312, 1343, 1357, 1366, 1399, 1442, 1451, 1456, 1462, 1514, 1524, 3048, 3066, 3076, 3090, 3109, 3135, 3170, 3190, 3766
Zero-point energy: 100.1 kcal/mol
Entropy at 298.15 K (vibrations below 60 cm^-1 counted as 60): 485.4 J/(mol K)
Rotational constants (GHz): 1.162, 0.431, 0.367

22
CS(=O)(=O)[C@H](CO)COC(F)(F)F C5H9F3O4S
O 1.096 -0.403 1.309
C -0.738 0.666 0.242
C -0.728 -2.137 -0.344
O -0.952 -0.300 -2.166
H 1.233 0.397 -0.611
O -2.834 -0.639 -0.582
H -0.577 1.758 -2.137
H -0.932 -2.302 0.709
H -1.034 2.774 0.439
F 2.828 -1.275 0.221
O -0.423 2.409 -1.442
C -1.192 2.018 -0.329
F 2.552 -1.620 2.330
S -1.424 -0.594 -0.836
H -1.193 0.505 1.220
C 2.394 -0.733 1.367
C 0.770 0.619 0.349
H -1.243 -2.875 -0.956
H -2.260 1.982 -0.556
H 0.337 -2.144 -0.550
F 3.178 0.317 1.617
H 1.143 1.578 0.705